**Reaction energies, computed (isolated molecules, 298.15 K, ±0.6 kcal/mol)**

{"reaction": "C[Si](C)(C)C(N)(C#N)CCl + Br = C[Si](C)(C)C(N)(C#N)CBr + Cl", "reaction_enthalpy_kcal_per_mol": -2.4, "gibbs_energy_of_reaction_kcal_per_mol": -2.4}
{"reaction": "C#N + CC(N)(CBr)[Si](C)(C)C = C[Si](C)(C)C(N)(C#N)CBr + C", "reaction_enthalpy_kcal_per_mol": -9.1, "gibbs_energy_of_reaction_kcal_per_mol": -9.0}